## Computed conformers (isolated molecules, atoms numbered as in the SMILES, hydrogens last, ±0.004 eV)

### O/N=C/c1cccc2ccccc12

conformer: shape | relative energy (eV)
- 1: H14-O1-N2-C3 180°; N2-C3-C4-C5 -180° | 0.000
- 2: H14-O1-N2-C3 -179°; N2-C3-C4-C5 22° | 0.018

### CP(C)c1ccnnc1F

conformer: shape; relative energy (eV)
- 1: C1-P2-C4-C5 -119°; 0.000
- 2: C1-P2-C4-C5 128°; 0.031
- 3: C1-P2-C4-C5 -51°; 0.124

### CC(C)c1cccc2ccc(N(C)C)cc12

conformer: shape | relative energy (eV)
- 1: C1-C2-C4-C5 -22°; C10-C11-N12-C13 -174° | 0.000
- 2: C1-C2-C4-C5 -23°; C10-C11-N12-C13 -52° | 0.001
- 3: C1-C2-C4-C5 -21°; C10-C11-N12-C13 169° | 0.010
- 4: C1-C2-C4-C5 115°; C10-C11-N12-C13 -53° | 0.084